Calculated reaction energies (gas phase, 298.15 K, ±0.5 kcal/mol):

| reaction | type | reaction enthalpy (kcal/mol) |
| --- | --- | --- |
| CC(Br)N(C)C → C=CN(C)C + hydrogen bromide (Br) | loss of hydrogen bromide | 20.5 |
| CC(Br)N(C)C + chlorine (ClCl) → CC(Br)N(C)CCl + hydrogen chloride (Cl) | chlorination of a saturated carbon | -28.7 |
| CC(Br)N(C)C + chlorine (ClCl) → CN(C)C(C)(Cl)Br + hydrogen chloride (Cl) | chlorination of a saturated carbon | -25.2 |
| CC(Br)N(C)C + ammonia (N) → CC(N)N(C)C + hydrogen bromide (Br) | exchange of bromine for amino | 9.5 |
| CC(Br)OC(F)(F)F + ammonia (N) → CC(N)OC(F)(F)F + hydrogen bromide (Br) | exchange of bromine for amino | -5.0 |
| CC(Br)OC(F)(F)F + chlorine (ClCl) → CC(Cl)(Br)OC(F)(F)F + hydrogen chloride (Cl) | chlorination of a saturated carbon | -22.8 |
| CC(Br)OC(F)(F)F + hydrogen chloride (Cl) → CC(Cl)OC(F)(F)F + hydrogen bromide (Br) | exchange of bromine for chlorine | 0.9 |
| CC(Br)OC(F)(F)F + chlorine (ClCl) → FC(F)(F)OC(Br)CCl + hydrogen chloride (Cl) | chlorination of a saturated carbon | -25.5 |
| CC(Br)S(C)(=O)=O → C=CS(C)(=O)=O + hydrogen bromide (Br) | loss of hydrogen bromide | 18.4 |
| CC(Br)S(C)(=O)=O + ammonia (N) → CC(N)S(C)(=O)=O + hydrogen bromide (Br) | exchange of bromine for amino | -0.9 |
| CC(Br)S(C)(=O)=O + methane (C) → ethane (CC) + CS(=O)(=O)CBr | exchange of groups with methane | 6.6 |
| CC(Br)S(C)(=O)=O + chlorine (ClCl) → CC(Cl)(Br)S(C)(=O)=O + hydrogen chloride (Cl) | chlorination of a saturated carbon | -24.5 |
| CC(Br)S(C)=O → C=CS(C)=O + hydrogen bromide (Br) | loss of hydrogen bromide | 18.8 |
| CC(Br)S(C)=O + ammonia (N) → CC(N)S(C)=O + hydrogen bromide (Br) | exchange of bromine for amino | 1.1 |
| CC(Br)S(C)=O + chlorine (ClCl) → CS(=O)C(C)(Cl)Br + hydrogen chloride (Cl) | chlorination of a saturated carbon | -25.9 |
| CC(Br)S(C)=O + chlorine (ClCl) → CC(Br)S(=O)CCl + hydrogen chloride (Cl) | chlorination of a saturated carbon | -24.2 |
| CC(Br)c1ccco1 + nitric acid (O[N+](=O)[O-]) → CC(Br)c1occc1[N+](=O)[O-] + water (O) | nitration of the aromatic ring with nitric acid | -27.0 |
| CC(Br)c1ccco1 + ammonia (N) → CC(N)c1ccco1 + hydrogen bromide (Br) | exchange of bromine for amino | 4.0 |
| CC(Br)c1ccco1 + chlorine (ClCl) → CC(Cl)(Br)c1ccco1 + hydrogen chloride (Cl) | chlorination of a saturated carbon | -25.5 |
| CC(Br)c1ccco1 + methane (C) → BrCc1ccco1 + ethane (CC) | exchange of groups with methane | 5.3 |
| CC(C)(C)C(Br)CS + chlorine (ClCl) → CC(C)(C)C(Br)C(S)Cl + hydrogen chloride (Cl) | chlorination of a saturated carbon | -24.7 |
| CC(C)(C)C(Br)CS + hydrogen chloride (Cl) → CC(C)(C)C(Cl)CS + hydrogen bromide (Br) | exchange of bromine for chlorine | 1.7 |
| CC(C)(C)C(Br)CS + methane (C) → neopentane (CC(C)(C)C) + SCCBr | exchange of groups with methane | 3.2 |
| CC(C)(C)C(Br)CS + ammonia (N) → CC(C)(C)C(N)CS + hydrogen bromide (Br) | exchange of bromine for amino | 4.4 |
| CC(C)Br + chlorine (ClCl) → CC(C)(Cl)Br + hydrogen chloride (Cl) | chlorination of a saturated carbon | -28.1 |
| CC(C)Br + hydrogen chloride (Cl) → CC(C)Cl + hydrogen bromide (Br) | exchange of bromine for chlorine | 1.8 |
| CC(C)Br → propene (C=CC) + hydrogen bromide (Br) | loss of hydrogen bromide | 19.4 |
| CC(C)Br + chlorine (ClCl) → CC(Br)CCl + hydrogen chloride (Cl) | chlorination of a saturated carbon | -27.8 |
| CC(C)C(C)Br → CC=C(C)C + hydrogen bromide (Br) | loss of hydrogen bromide | 16.4 |
| CC(C)C(C)Br + chlorine (ClCl) → CC(Br)C(C)CCl + hydrogen chloride (Cl) | chlorination of a saturated carbon | -28.9 |
| CC(C)C(C)Br + methane (C) → isobutane (CC(C)C) + bromoethane (CCBr) | exchange of groups with methane | 5.0 |
| CC(C)C(C)Br + ammonia (N) → CC(C)C(C)N + hydrogen bromide (Br) | exchange of bromine for amino | 6.1 |